# Heats of reaction, calculated (gas phase, 298.15 K, from a machine-learned potential, ±3 kJ/mol)

reaction                                                                           ΔH (kJ/mol)  ΔG (kJ/mol)  log10 K
CC(=O)Oc1cc(C#N)[nH]n1 + water, O ⇌ acetic acid, CC(=O)O + N#Cc1cc(O)n[nH]1        -18          -23          4.0
CC(=O)Oc1cc(C#N)n[nH]1 + water, O ⇌ CC(=O)Oc1cc(C(N)=O)n[nH]1                      -95          -49          8.6
CC(=O)Oc1cc(C(N)=O)n[nH]1 + water, O ⇌ acetic acid, CC(=O)O + NC(=O)c1cc(O)[nH]n1  -5           -12          2.1